Computed enthalpies of isomers (gas phase, 298.15 K):

C9H10F3NO2S (±3 kJ/mol)

| isomer | relative enthalpy (kJ/mol) |
| --- | --- |
| O=S(=O)(Cc1ccccc1)NCC(F)(F)F | 0 |
| CCNS(=O)(=O)c1cccc(C(F)(F)F)c1 | 16 |
| CN(Cc1cccs1)C(=O)COC(F)(F)F | 22 |
| CS(=O)(=O)CNc1cccc(C(F)(F)F)c1 | 24 |
| CS(=O)(=O)c1cccc(NCC(F)(F)F)c1 | 25 |
| CCc1cc(C(F)(F)F)nc(S(C)(=O)=O)c1 | 30 |

C3H7NOSi (±1.2 kJ/mol)

| isomer | relative enthalpy (kJ/mol) |
| --- | --- |
| N#C[C@H](O)C[SiH3] | 0 |
| C[C@](O)([SiH3])C#N | 7 |
| O=CC/N=C/[SiH3] | 73 |

C9H9FN2 (±2 kJ/mol)

| isomer | relative enthalpy (kJ/mol) |
| --- | --- |
| CC(C)c1cc(C#N)c(F)cn1 | 0 |
| C#Cc1cc(N(C)C)cc(F)n1 | 154 |

C3H3NS2 (±1.2 kJ/mol)

| isomer | relative enthalpy (kJ/mol) |
| --- | --- |
| Sc1nccs1 | 0 |
| Sc1cscn1 | 1 |
| Sc1cncs1 | 7 |

C13H14NOP (±3 kJ/mol)

| isomer | relative enthalpy (kJ/mol) |
| --- | --- |
| CP(C)(=O)c1cccc(-c2ccncc2)c1 | 0 |
| CP(C)c1cccnc1Oc1ccccc1 | 165 |
| CP(C)c1ncccc1Oc1ccccc1 | 189 |

C7H17N (±1.5 kJ/mol)

| isomer | relative enthalpy (kJ/mol) |
| --- | --- |
| C[C@H](N)CC(C)(C)C | 0 |
| CC(C)CC[C@H](C)N | 2 |
| CCCC(C)(C)CN | 8 |
| CC(C)C[C@H](C)CN | 10 |
| CCCC[C@H](C)CN | 17 |
| CC[C@H](CN)C(C)C | 19 |
| CCC[C@H](C)N(C)C | 61 |
| CCCCCN(C)C | 64 |